**Bonds broken and formed (computed, isolated molecules, 298.15 K, bond dissociation enthalpies in kcal/mol, from a machine-learned potential, ±0.5 kcal/mol)**

C#CCC(C=O)COC + hydrogen fluoride (F) -> COCC(F)C=O + propyne (C#CC); broken C-C in C#CCC(C=O)COC 70.6, F-H in hydrogen fluoride (F) 136.3; formed C-F in COCC(F)C=O 102.4, C-H in propyne (C#CC) 91.5; ΔH 206.9 - 193.9 = 13.0 kcal/mol